**Reaction enthalpies from bond strengths (calculated, gas phase, 298.15 K, bond dissociation enthalpies in kJ/mol, ±2 kJ/mol)**

C[N+](C)([O-])CCC(N)=O + hydrogen chloride, Cl → C[N+](C)([O-])CCCl + formamide, NC=O
Broken: C-C in C[N+](C)([O-])CCC(N)=O 386, Cl-H in hydrogen chloride, Cl 431
Formed: C-Cl in C[N+](C)([O-])CCCl 351, C-H in formamide, NC=O 393
ΔH = 817 - 744 = 73 kJ/mol